Geometry of C=CO[C@H](/C=C\Br)OC(F)(F)F, C6H6BrF3O2 (computed, isolated molecules, Å, at the energy minimum)

18
C6H6BrF3O2
C 0.21 -2.50 0.78
C 1.06 -1.64 1.32
O 1.15 -0.29 1.10
C 0.33 0.27 0.14
C 0.89 1.61 -0.19
C 1.20 2.04 -1.41
Br 0.95 1.04 -2.98
O -0.97 0.43 0.77
C -2.03 0.45 -0.05
F -3.12 0.59 0.70
F -1.99 1.46 -0.93
F -2.16 -0.67 -0.76
H -0.58 -2.22 0.10
H 0.30 -3.54 1.06
H 1.83 -1.93 2.02
H 0.23 -0.37 -0.73
H 1.07 2.26 0.65
H 1.62 3.01 -1.60

Rotational constants (GHz): 0.834, 0.472, 0.374